Distorted molecules: computed positions (Å) and forces (eV/Å, ±0.009); atoms in the order of the SMILES, hydrogens last

**CC#C/C=N\Cc1ccc([N+](=O)[O-])cc1**

Energy above the relaxed shape: 0.550 eV

Positions:
C1 2.276 -3.887 2.511
C2 1.219 -2.884 2.530
C3 0.346 -2.047 2.543
C4 -0.721 -1.087 2.603
N5 -0.777 0.035 1.998
C6 0.335 0.417 1.145
C7 -0.161 0.945 -0.176
C8 0.549 0.672 -1.343
C9 0.134 1.180 -2.568
C10 -1.010 1.959 -2.602
N11 -1.464 2.494 -3.890
O12 -0.793 2.237 -4.879
O13 -2.485 3.165 -3.897
C14 -1.745 2.243 -1.460
C15 -1.312 1.731 -0.246
H16 1.928 -4.818 2.952
H17 3.140 -3.539 3.076
H18 2.595 -4.087 1.490
H19 -1.564 -1.350 3.233
H20 1.045 -0.397 0.978
H21 0.869 1.218 1.663
H22 1.611 -0.072 -1.289
H23 0.670 0.975 -3.481
H24 -2.633 2.851 -1.536
H25 -1.873 1.925 0.656

Forces:
C1 0.022 0.043 0.000
C2 -0.006 0.006 0.007
C3 0.013 -0.012 -0.001
C4 -0.003 0.003 0.010
N5 0.000 0.014 -0.013
C6 -0.028 -0.025 0.044
C7 0.228 -0.154 0.060
C8 3.013 -2.108 0.092
C9 0.224 -0.155 -0.015
C10 -0.042 0.009 0.083
N11 0.059 -0.034 -0.043
O12 -0.013 0.005 0.017
O13 -0.032 0.025 0.006
C14 0.012 -0.005 0.007
C15 -0.017 0.017 -0.097
H16 -0.004 -0.024 0.010
H17 -0.024 -0.012 -0.016
H18 0.002 -0.003 0.001
H19 0.001 -0.002 -0.001
H20 -0.010 0.005 -0.022
H21 0.009 0.015 0.006
H22 -3.403 2.391 -0.165
H23 -0.013 0.012 0.008
H24 0.002 -0.003 0.001
H25 0.010 -0.009 0.020

**CC(=O)C/C(=N\O)c1ccc([N+](=O)[O-])cc1**

Energy above the relaxed shape: 4.600 eV

Positions:
C1 1.654 -2.196 2.341
C2 1.523 -0.709 2.218
O3 2.415 0.051 2.024
C4 0.126 -0.101 2.160
C5 -0.701 -0.544 1.022
N6 -1.439 -1.497 0.900
O7 -1.546 -2.218 2.150
C8 -0.580 0.257 -0.273
C9 -1.427 0.055 -1.323
C10 -1.450 0.805 -2.536
C11 -0.329 1.661 -2.431
N12 -0.251 2.446 -3.838
O13 -1.068 2.311 -4.720
O14 0.707 3.275 -4.006
C15 0.564 1.875 -1.696
C16 0.607 1.125 -0.481
H17 2.593 -2.423 2.298
H18 1.375 -2.498 3.373
H19 1.102 -2.736 1.734
H20 -0.423 -0.510 3.119
H21 0.131 1.024 2.241
H22 -2.127 -2.871 1.918
H23 -2.448 -0.667 -1.131
H24 -2.118 0.676 -3.215
H25 1.394 2.549 -1.802
H26 1.311 1.226 0.369

Forces:
C1 -2.070 3.388 4.727
C2 -2.201 -0.150 -1.183
O3 2.316 0.697 0.150
C4 -1.850 -0.243 3.460
C5 3.079 4.597 -2.120
N6 -3.105 -4.508 1.358
O7 2.213 2.599 0.053
C8 3.985 0.997 0.989
C9 -5.927 -1.609 -1.583
C10 6.085 -0.452 8.413
C11 -12.286 -1.123 -14.796
N12 2.645 2.932 -0.423
O13 -0.747 -1.030 0.635
O14 -1.503 -1.927 1.183
C15 12.033 1.434 11.785
C16 -3.288 -1.421 1.050
H17 5.569 -1.317 -0.723
H18 -0.254 0.306 -0.465
H19 -2.823 -2.242 -3.122
H20 0.898 0.871 -1.653
H21 0.333 -1.323 -0.220
H22 -2.254 -2.534 -0.805
H23 3.248 1.877 -0.475
H24 -3.675 -0.333 -4.359
H25 -0.186 0.308 -0.772
H26 -0.235 0.205 -1.103